**Heats of reaction (computed, isolated molecules, 298.15 K, ±2 kJ/mol)**

reaction	type	reaction enthalpy (kJ/mol)
C#CCN=CCBr + ammonia, N = C#CCN=CCN + hydrogen bromide, Br	exchange of bromine for amino	15
C#CCN=CCBr + chlorine, ClCl = C#CC(Cl)N=CCBr + hydrogen chloride, Cl	chlorination of a saturated carbon	-118
C#CCN=CCC + hydrogen, [H][H] = C=CCN=CCC	hydrogenation of the C#C bond to C=C	-173
C#CCN=CCC + chlorine, ClCl = C#CCN=CC(C)Cl + hydrogen chloride, Cl	chlorination of a saturated carbon	-120
C#CCN=CCC(C)=O + hydroxylamine, NO = C#CCN=CCC(C)=NO + water, O	oxime formation	-48
C#CCN=CCC(C)=O + water, O = C#CCN=CCC(C)(O)O	hydration of the carbonyl group	-35
C#CCN=CCC(N)=O + hydrogen, [H][H] = C=CCN=CCC(N)=O	hydrogenation of the C#C bond to C=C	-179
C#CCN=CCC(N)=O + water, O = C#CCN=CCC(=O)O + ammonia, N	hydrolysis of the C(=O)-N bond	10
C#CCN=CCC1CC1 + hydrogen, [H][H] = C#CCN=CCC(C)C	opening of the three-membered ring with hydrogen	-160
C#CCN=CCC1CC1 + chlorine, ClCl = C#CCN=CCC1CC1Cl + hydrogen chloride, Cl	chlorination of a saturated carbon	-118
C#CCN=CCC=O + hydrogen, [H][H] = C#CCN=CCCO	hydrogenation of the C=O bond	-87
C#CCN=CCC=O + hydrogen cyanide, C#N = C#CCN=CCC(O)C#N	addition of hydrogen cyanide to the carbonyl group	-71
C#CCN=CCCN + chlorine, ClCl = C#CCN=CC(Cl)CN + hydrogen chloride, Cl	chlorination of a saturated carbon	-122
C#CCN=CCCN + methane, C = propyne, C#CC + CN=CCCN	exchange of groups with methane	2
C#CCN=CCO + hydrogen, [H][H] = C#CCNCCO	hydrogenation of the C=N bond	-92
C#CCN=CCO = C#CCN=CC=O + hydrogen, [H][H]	loss of hydrogen from the alcohol	86